**Calculated enthalpies of homolysis (gas phase, 298.15 K, machine-learned potential, ±0.03 eV)**

CSc1cccc(C2CC2)c1Cl

bond,radicals formed,enthalpy of homolysis (eV)
C-S,[CH3] (methyl radical) + [S]c1cccc(C2CC2)c1Cl,2.929
C-S,C[S] + Clc1[c]cccc1C1CC1,3.728
C-Cl,CSc1[c]c(C2CC2)ccc1 + [Cl] (chlorine atom),4.052
C-H,[CH2]Sc1cccc(C2CC2)c1Cl + [H] (hydrogen atom),4.123
C-H,CSc1cccc([C]2CC2)c1Cl + [H] (hydrogen atom),4.226
C-H,CSc1cccc(C2[CH]C2)c1Cl + [H] (hydrogen atom),4.701
C-H,CSc1cc[c]c(C2CC2)c1Cl + [H] (hydrogen atom),4.870
C-H,CSc1c[c]cc(C2CC2)c1Cl + [H] (hydrogen atom),4.901
C-C,CSc1ccc[c]c1Cl + [CH]1CC1,4.915
C-H,CSc1[c]ccc(C2CC2)c1Cl + [H] (hydrogen atom),4.917

CSc1cccc(Cc2ccccc2)c1C(C)=O

bond,radicals formed,enthalpy of homolysis (eV)
C-S,[CH3] (methyl radical) + CC(=O)c1c([S])cccc1Cc1ccccc1,2.936
C-S,C[S] + CC(=O)c1[c]cccc1Cc1ccccc1,3.671
C-H,CSc1cccc([CH]c2ccccc2)c1C(C)=O + [H] (hydrogen atom),3.673
C-C,CSc1cccc(Cc2ccccc2)c1[C]=O + [CH3] (methyl radical),3.692
C-C,[CH2]c1cccc(SC)c1C(C)=O + [c]1ccccc1 (phenyl radical),4.017
C-C,CSc1ccc[c]c1C(C)=O + [CH2]c1ccccc1 (benzyl radical),4.018
C-H,[CH2]Sc1cccc(Cc2ccccc2)c1C(C)=O + [H] (hydrogen atom),4.093
C-C,CSc1[c]c(Cc2ccccc2)ccc1 + C[C]=O (acetyl radical),4.118
C-H,[CH2]C(=O)c1c(Cc2ccccc2)cccc1SC + [H] (hydrogen atom),4.182
C-H,CSc1cccc(Cc2c[c]ccc2)c1C(C)=O + [H] (hydrogen atom),4.879
C-H,CSc1cc[c]c(Cc2ccccc2)c1C(C)=O + [H] (hydrogen atom),4.882
C-H,CSc1c[c]cc(Cc2ccccc2)c1C(C)=O + [H] (hydrogen atom),4.883
C-H,CSc1[c]ccc(Cc2ccccc2)c1C(C)=O + [H] (hydrogen atom),4.887
C-H,CSc1cccc(Cc2cc[c]cc2)c1C(C)=O + [H] (hydrogen atom),4.895
C-H,CSc1cccc(Cc2[c]cccc2)c1C(C)=O + [H] (hydrogen atom),4.910

CSc1cccc(OC(C)=O)c1-c1ccccc1

bond,radicals formed,enthalpy of homolysis (eV)
C-S,[CH3] (methyl radical) + CC(=O)Oc1cccc([S])c1-c1ccccc1,2.936
C-O,CSc1cccc([O])c1-c1ccccc1 + C[C]=O (acetyl radical),3.332
C-S,C[S] + CC(=O)Oc1ccc[c]c1-c1ccccc1,3.703
C-H,[CH2]Sc1cccc(OC(C)=O)c1-c1ccccc1 + [H] (hydrogen atom),4.062
C-C,CSc1cccc(O[C]=O)c1-c1ccccc1 + [CH3] (methyl radical),4.095
C-H,[CH2]C(=O)Oc1cccc(SC)c1-c1ccccc1 + [H] (hydrogen atom),4.298
C-O,CSc1ccc[c]c1-c1ccccc1 + CC([O])=O,4.354
C-H,CSc1cccc(OC(C)=O)c1-c1[c]cccc1 + [H] (hydrogen atom),4.888
C-H,CSc1cccc(OC(C)=O)c1-c1c[c]ccc1 + [H] (hydrogen atom),4.890
C-H,CSc1cccc(OC(C)=O)c1-c1cc[c]cc1 + [H] (hydrogen atom),4.891
C-H,CSc1c[c]cc(OC(C)=O)c1-c1ccccc1 + [H] (hydrogen atom),4.901
C-H,CSc1[c]ccc(OC(C)=O)c1-c1ccccc1 + [H] (hydrogen atom),4.925
C-H,CSc1cc[c]c(OC(C)=O)c1-c1ccccc1 + [H] (hydrogen atom),4.977
C-C,CSc1[c]c(OC(C)=O)ccc1 + [c]1ccccc1 (phenyl radical),5.042